## Conformers of CCOc1cccc(OCOCN)c1, calculated (gas phase, atoms numbered as in the SMILES, hydrogens last, ±0.1 kcal/mol)

conformer,shape,relative energy (kcal/mol)
1,C1-C2-O3-C4 -179°; C2-O3-C4-C5 0°; C7-C8-O9-C10 -170°; C8-O9-C10-O11 -73°; O9-C10-O11-C12 -65°,0.00
2,C1-C2-O3-C4 179°; C2-O3-C4-C5 -179°; C7-C8-O9-C10 10°; C8-O9-C10-O11 -72°; O9-C10-O11-C12 -66°,0.60
3,C1-C2-O3-C4 79°; C2-O3-C4-C5 5°; C7-C8-O9-C10 -171°; C8-O9-C10-O11 -72°; O9-C10-O11-C12 -64°,1.19
4,C1-C2-O3-C4 -79°; C2-O3-C4-C5 -3°; C7-C8-O9-C10 -11°; C8-O9-C10-O11 74°; O9-C10-O11-C12 65°,2.05